## Reaction energies (computed, gas phase, 298.15 K, machine-learned potential, ±0.8 kcal/mol)

| reaction | ΔH (kcal/mol) | Gibbs energy of reaction (kcal/mol) |
| --- | --- | --- |
| COCNC(=O)c1cccc(S)c1 + methane, C ⇌ COCNC=O + Cc1cccc(S)c1 | 9.9 | 6.1 |
| COCNC(=O)c1cccc(SC)c1 + methane, C ⇌ COCNC=O + CSc1cccc(C)c1 | 11.4 | 7.4 |
| COc1cccc(C(=O)NCC#N)c1 + chlorine, ClCl ⇌ N#CCNC(=O)c1cccc(OCCl)c1 + hydrogen chloride, Cl | -29.5 | -28.9 |